Bond dissociation enthalpy by substituent, calculated (gas phase, 298.15 K, ±3 kJ/mol)

{"substituent": "hydroxymethyl", "molecule": "OCc1ccc2c(-c3ccccc3)c[nH]c2c1", "product": "OCc1ccc2c(-c3ccccc3)[c][nH]c2c1 + [H]", "bond_dissociation_enthalpy_kj_per_mol": 497.7}
{"substituent": "cyclopropyl", "molecule": "c1ccc(-c2c[nH]c3cc(C4CC4)ccc23)cc1", "product": "[c]1[nH]c2cc(C3CC3)ccc2c1-c1ccccc1 + [H]", "bond_dissociation_enthalpy_kj_per_mol": 498.3}
{"substituent": "methyl", "molecule": "Cc1ccc2c(-c3ccccc3)c[nH]c2c1", "product": "Cc1ccc2c(-c3ccccc3)[c][nH]c2c1 + [H]", "bond_dissociation_enthalpy_kj_per_mol": 498.5}
{"substituent": "H", "molecule": "c1ccc(-c2c[nH]c3ccccc23)cc1", "product": "[c]1[nH]c2ccccc2c1-c1ccccc1 + [H]", "bond_dissociation_enthalpy_kj_per_mol": 498.6}
{"substituent": "acetyl", "molecule": "CC(=O)c1ccc2c(-c3ccccc3)c[nH]c2c1", "product": "CC(=O)c1ccc2c(-c3ccccc3)[c][nH]c2c1 + [H]", "bond_dissociation_enthalpy_kj_per_mol": 498.9}
{"substituent": "carbamoyl", "molecule": "NC(=O)c1ccc2c(-c3ccccc3)c[nH]c2c1", "product": "NC(=O)c1ccc2c(-c3ccccc3)[c][nH]c2c1 + [H]", "bond_dissociation_enthalpy_kj_per_mol": 499.0}
{"substituent": "fluoro", "molecule": "Fc1ccc2c(-c3ccccc3)c[nH]c2c1", "product": "Fc1ccc2c(-c3ccccc3)[c][nH]c2c1 + [H]", "bond_dissociation_enthalpy_kj_per_mol": 499.7}
{"substituent": "cyano", "molecule": "N#Cc1ccc2c(-c3ccccc3)c[nH]c2c1", "product": "N#Cc1ccc2c(-c3ccccc3)[c][nH]c2c1 + [H]", "bond_dissociation_enthalpy_kj_per_mol": 500.5}

{"substituent": "mercapto", "molecule": "CC(CO)CS", "product": "[CH3] + OC[CH]CS", "bond_dissociation_enthalpy_kj_per_mol": 365.9}
{"substituent": "formyl", "molecule": "CC(CO)CC=O", "product": "[CH3] + O=CC[CH]CO", "bond_dissociation_enthalpy_kj_per_mol": 370.1}
{"substituent": "carbamoyl", "molecule": "CC(CO)CC(N)=O", "product": "[CH3] + NC(=O)C[CH]CO", "bond_dissociation_enthalpy_kj_per_mol": 370.7}
{"substituent": "H", "molecule": "CC(C)CO", "product": "[CH3] + C[CH]CO", "bond_dissociation_enthalpy_kj_per_mol": 371.3}
{"substituent": "trifluoromethyl", "molecule": "CC(CO)CC(F)(F)F", "product": "[CH3] + OC[CH]CC(F)(F)F", "bond_dissociation_enthalpy_kj_per_mol": 373.3}
{"substituent": "nitro", "molecule": "CC(CO)C[N+](=O)[O-]", "product": "[CH3] + O=[N+]([O-])C[CH]CO", "bond_dissociation_enthalpy_kj_per_mol": 377.2}
{"substituent": "ethynyl", "molecule": "C#CCC(C)CO", "product": "C#CC[CH]CO + [CH3]", "bond_dissociation_enthalpy_kj_per_mol": 378.6}
{"substituent": "amino", "molecule": "CC(CN)CO", "product": "[CH3] + NC[CH]CO", "bond_dissociation_enthalpy_kj_per_mol": 379.3}

{"substituent": "ethynyl", "molecule": "C#CCNc1cccc(OC(C)=O)c1", "product": "C#C[CH2] + CC(=O)Oc1cccc([NH])c1", "bond_dissociation_enthalpy_kj_per_mol": 252.7}
{"substituent": "cyano", "molecule": "CC(=O)Oc1cccc(NCC#N)c1", "product": "CC(=O)Oc1cccc([NH])c1 + [CH2]C#N", "bond_dissociation_enthalpy_kj_per_mol": 267.3}
{"substituent": "formyl", "molecule": "CC(=O)Oc1cccc(NCC=O)c1", "product": "CC(=O)Oc1cccc([NH])c1 + [CH2]C=O", "bond_dissociation_enthalpy_kj_per_mol": 280.1}
{"substituent": "methylthio", "molecule": "CSCNc1cccc(OC(C)=O)c1", "product": "[CH2]SC + CC(=O)Oc1cccc([NH])c1", "bond_dissociation_enthalpy_kj_per_mol": 281.4}
{"substituent": "cyclopropyl", "molecule": "CC(=O)Oc1cccc(NCC2CC2)c1", "product": "CC(=O)Oc1cccc([NH])c1 + [CH2]C1CC1", "bond_dissociation_enthalpy_kj_per_mol": 300.0}
{"substituent": "tert-butyl", "molecule": "CC(=O)Oc1cccc(NCC(C)(C)C)c1", "product": "CC(=O)Oc1cccc([NH])c1 + [CH2]C(C)(C)C", "bond_dissociation_enthalpy_kj_per_mol": 310.2}
{"substituent": "hydroxymethyl", "molecule": "CC(=O)Oc1cccc(NCCO)c1", "product": "CC(=O)Oc1cccc([NH])c1 + [CH2]CO", "bond_dissociation_enthalpy_kj_per_mol": 313.6}
{"substituent": "nitro", "molecule": "CC(=O)Oc1cccc(NC[N+](=O)[O-])c1", "product": "CC(=O)Oc1cccc([NH])c1 + [CH2][N+](=O)[O-]", "bond_dissociation_enthalpy_kj_per_mol": 319.8}